Computed geometry and vibrations of NN[C@H]1CC[C@@]2(C(=O)OCCl)CC[C@@H]12, C9H15ClN2O2 (isolated molecules, Å, at the energy minimum)

Vibrational wavenumbers, cm⁻¹: 17, 38, 64, 77, 98, 116, 178, 186, 232, 250, 308, 320, 337, 354, 420, 453, 506, 566, 585, 600, 743, 748, 751, 781, 813, 833, 857, 888, 918, 949, 957, 973, 986, 997, 1013, 1029, 1058, 1081, 1107, 1135, 1176, 1183, 1186, 1195, 1223, 1237, 1243, 1267, 1273, 1296, 1301, 1307, 1318, 1334, 1362, 1372, 1384, 1399, 1483, 1484, 1493, 1498, 1506, 1514, 1682, 1809, 2916, 3040, 3049, 3064, 3079, 3102, 3110, 3114, 3119, 3125, 3140, 3207, 3423, 3527, 3558
Zero-point energy: 643 kJ/mol
Entropy at 298.15 K (vibrations below 60 cm^-1 counted as 60): 496.3 J/(mol K)
Rotational constants (GHz): 1.496, 0.289, 0.281

29
C9H15ClN2O2
C -0.9565 -0.2339 -0.0446
C 0.7544 -1.5968 0.1408
H -1.2677 -2.4245 -0.2766
C -0.7700 -1.7111 0.3756
H -3.6842 1.0750 0.5610
H 0.1053 -0.0626 2.5067
H -1.5153 1.7142 0.6421
C 2.9803 0.3193 -2.9510
C -0.0058 0.8356 1.8955
C -1.3017 0.7298 1.0927
O 2.4202 0.1327 -1.6805
N -3.6719 0.3217 1.2451
Cl 2.9489 -1.1940 -3.8881
H 2.0704 0.6389 1.1794
C 0.5803 -0.1002 -0.2445
H 1.1200 1.8994 0.3931
C 1.0570 0.2308 -1.6194
H -2.4966 0.8657 2.7261
O 0.3836 0.5408 -2.5632
H 1.3816 -1.7488 1.0180
N -2.4106 0.2754 1.9100
H -3.7751 -0.5444 0.7339
C 1.0757 0.8935 0.8170
H 0.0129 1.6982 2.5606
H -1.0657 -1.9066 1.4037
H 4.0179 0.5864 -2.8025
H -1.5522 -0.0784 -0.9403
H 1.1359 -2.2139 -0.6702
H 2.4289 1.0579 -3.5204